**Heats of reaction, calculated (gas phase, 298.15 K, ±2 to 4 kJ/mol)**

reaction	type	heat of reaction (kJ/mol)	Gibbs energy of reaction (kJ/mol)
C=NOC(C)=O + CCc1ccccc1 → CC(=O)ON=CCc1ccccc1 + C	reverse of the exchange of groups with methane	-31.4	-23.9
CC(=O)ONCF → CC(=O)ON=CF + [H][H]	reverse of the hydrogenation of the C=N bond	101.4	64.0
CC(=O)ON=COc1cccc(Cl)c1 + Cl → CC(=O)ON=COc1ccccc1 + ClCl	reverse of the chlorination of the aromatic ring	118.2	111.9
CC + CP(C)C=NOC=O → CC(=O)ON=CP(C)C + C	reverse of the exchange of groups with methane	-35.4	-34.5
CC + O=CON=CS → CC(=O)ON=CS + C	reverse of the exchange of groups with methane	-36.6	-33.0
CC + C[Si](C)(C)C=NOC=O → CC(=O)ON=C[Si](C)(C)C + C	reverse of the exchange of groups with methane	-35.2	-31.3
CC(=O)ON=Cc1ccc(C#N)c(Cl)c1 + Cl → CC(=O)ON=Cc1ccc(C#N)cc1 + ClCl	reverse of the chlorination of the aromatic ring	112.6	109.9
CC(=O)ON=Cc1ccc(C(F)(F)F)c([N+](=O)[O-])c1 + O → CC(=O)ON=Cc1ccc(C(F)(F)F)cc1 + O[N+](=O)[O-]	reverse of the nitration of the aromatic ring with nitric acid	88.7	81.3
Cc1ccc(C=NOC(=O)CCl)cc1 + Cl → CC(=O)ON=Cc1ccc(C)cc1 + ClCl	reverse of the chlorination of a saturated carbon	95.9	92.6
CC + O=CON=Cc1ccc(F)cc1 → CC(=O)ON=Cc1ccc(F)cc1 + C	reverse of the exchange of groups with methane	-36.3	-35.6
Nc1ccc(C=NOC(=O)CCl)cc1 + Cl → CC(=O)ON=Cc1ccc(N)cc1 + ClCl	reverse of the chlorination of a saturated carbon	96.6	93.4
CC(=O)ON=Cc1ccc([N+](=O)[O-])cc1Cl + Cl → CC(=O)ON=Cc1ccc([N+](=O)[O-])cc1 + ClCl	reverse of the chlorination of the aromatic ring	112.9	110.5